Calculated enthalpies of isomers of C7H9F2NO2 (gas phase, 298.15 K, ±2 kJ/mol)

isomer: ΔH relative to the lowest isomer listed (kJ/mol)
- CC[C@H]1C(=O)NC(=O)[C@@H]1C(F)F: 0
- CC(=O)O[C@H](CCC#N)C(F)F: 96
- C[C@H](CC(F)F)OC(=O)CC#N: 98
- CC(=O)CCC(=O)/N=C/C(F)F: 153
- CC(=O)N[C@H](C=O)/C=C\C(F)F: 155
- O=[N+]([O-])[C@H]1C=CCC[C@@H]1C(F)F: 386